**Computed conformers (isolated molecules, atoms numbered as in the SMILES, hydrogens last, ±0.1 kcal/mol)**

**N#CC/C=C/OCCC(=O)O**

conformer  shape                                                                                                                    relative energy (kcal/mol)
1          C2-C3-C4-C5 98°; C4-C5-O6-C7 133°; C5-O6-C7-C8 -75°; O6-C7-C8-C9 71°; C7-C8-C9-O10 45°; hydrogen bond O11-H···N1 2.29 Å  0.00
2          C2-C3-C4-C5 121°; C4-C5-O6-C7 1°; C5-O6-C7-C8 -179°; O6-C7-C8-C9 61°; C7-C8-C9-O10 -135°                                 0.56
3          C2-C3-C4-C5 118°; C4-C5-O6-C7 1°; C5-O6-C7-C8 178°; O6-C7-C8-C9 -60°; C7-C8-C9-O10 134°                                  0.63
4          C2-C3-C4-C5 -119°; C4-C5-O6-C7 -3°; C5-O6-C7-C8 -79°; O6-C7-C8-C9 179°; C7-C8-C9-O10 -8°                                 1.06
5          C2-C3-C4-C5 0°; C4-C5-O6-C7 176°; C5-O6-C7-C8 180°; O6-C7-C8-C9 179°; C7-C8-C9-O10 1°                                    1.29

**COC1=CCC[C@@H]1[Si](C)(C)C**

conformer  shape                                 relative energy (kcal/mol)
1          C1-O2-C3-C4 0°; C6-C7-Si8-C9 -54°     0.00
2          C1-O2-C3-C4 -1°; C6-C7-Si8-C9 -69°    0.11
3          C1-O2-C3-C4 -141°; C6-C7-Si8-C9 66°   3.84
4          C1-O2-C3-C4 -114°; C6-C7-Si8-C9 171°  5.18

**CC[C@@H]1CC[C@H](N(C)C)C[C@H]1OC**

conformer  shape                                                                                                                  relative energy (kcal/mol)
1          C1-C2-C3-C4 -64°; C5-C6-N7-C8 -178°; C10-C11-O12-C13 -83°; C2 on C3 equatorial; N7 on C6 axial; O12 on C11 equatorial  0.00
2          C1-C2-C3-C4 70°; C5-C6-N7-C8 -178°; C10-C11-O12-C13 -79°; C2 on C3 equatorial; N7 on C6 axial; O12 on C11 equatorial   0.39
3          C1-C2-C3-C4 -66°; C5-C6-N7-C8 -177°; C10-C11-O12-C13 66°; C2 on C3 equatorial; N7 on C6 axial; O12 on C11 equatorial   1.73
4          C1-C2-C3-C4 -159°; C5-C6-N7-C8 -177°; C10-C11-O12-C13 56°; C2 on C3 equatorial; N7 on C6 axial; O12 on C11 equatorial  2.79
5          C1-C2-C3-C4 -65°; C5-C6-N7-C8 73°; C10-C11-O12-C13 -76°; C2 on C3 equatorial; N7 on C6 axial; O12 on C11 equatorial    4.62

**CC(C)(C)[C@@H](N)C(=O)NCC(F)(F)F**

conformer  shape                                                                                                                         relative energy (kcal/mol)
1          C1-C2-C5-N6 -62°; C2-C5-N6-H25 -49°; C2-C5-C7-O8 81°; C5-C7-N9-C10 176°; C7-N9-C10-C11 -105°                                  0.00
2          C1-C2-C5-N6 56°; C2-C5-N6-H25 -52°; C2-C5-C7-O8 79°; C5-C7-N9-C10 -179°; C7-N9-C10-C11 109°                                   0.24
3          C1-C2-C5-N6 165°; C2-C5-N6-H25 37°; C2-C5-C7-O8 49°; C5-C7-N9-C10 179°; C7-N9-C10-C11 -106°; hydrogen bond N9-H···N6 2.06 Å   0.86
4          C1-C2-C5-N6 -74°; C2-C5-N6-H25 40°; C2-C5-C7-O8 45°; C5-C7-N9-C10 178°; C7-N9-C10-C11 -108°; hydrogen bond N9-H···N6 2.06 Å   0.86
5          C1-C2-C5-N6 164°; C2-C5-N6-H25 -76°; C2-C5-C7-O8 41°; C5-C7-N9-C10 -174°; C7-N9-C10-C11 104°; hydrogen bond N9-H···N6 2.07 Å  1.21